Calculated conformers of C=COC/C=C/C1CC1 (isolated molecules, atoms numbered as in the SMILES, hydrogens last, machine-learned potential, ±0.004 eV)

{"conformer": "1", "shape": "C1-C2-O3-C4 -1°; C2-O3-C4-C5 -178°; O3-C4-C5-C6 -122°; C5-C6-C7-C8 -20°", "relative_energy_ev": 0.000}
{"conformer": "2", "shape": "C1-C2-O3-C4 1°; C2-O3-C4-C5 179°; O3-C4-C5-C6 125°; C5-C6-C7-C8 -18°", "relative_energy_ev": 0.004}
{"conformer": "3", "shape": "C1-C2-O3-C4 0°; C2-O3-C4-C5 -180°; O3-C4-C5-C6 0°; C5-C6-C7-C8 92°", "relative_energy_ev": 0.016}
{"conformer": "4", "shape": "C1-C2-O3-C4 0°; C2-O3-C4-C5 -79°; O3-C4-C5-C6 -119°; C5-C6-C7-C8 -22°", "relative_energy_ev": 0.043}
{"conformer": "5", "shape": "C1-C2-O3-C4 6°; C2-O3-C4-C5 -82°; O3-C4-C5-C6 -3°; C5-C6-C7-C8 -21°", "relative_energy_ev": 0.045}